## Conformers of CP(C)[C@H]1CCC=C[C@H]1CN (computed, isolated molecules, atoms numbered as in the SMILES, hydrogens last, from a machine-learned potential, ±0.4 kJ/mol)

| conformer | shape | ΔE (kJ/mol) |
| --- | --- | --- |
| 1 | C1-P2-C4-C5 69°; C8-C9-C10-N11 67°; C9-C10-N11-H28 71° | 0.00 |
| 2 | C1-P2-C4-C5 76°; C8-C9-C10-N11 -61°; C9-C10-N11-H28 172° | 2.92 |
| 3 | C1-P2-C4-C5 169°; C8-C9-C10-N11 71°; C9-C10-N11-H28 -161° | 3.70 |
| 4 | C1-P2-C4-C5 65°; C8-C9-C10-N11 59°; C9-C10-N11-H28 67° | 6.95 |
| 5 | C1-P2-C4-C5 150°; C8-C9-C10-N11 -168°; C9-C10-N11-H28 -70° | 7.47 |